## Conformers of C#CC/C=C\N(C)Cc1ccc(F)cc1 (computed, isolated molecules, atoms numbered as in the SMILES, hydrogens last, ±0.4 kJ/mol)

conformer,shape,energy above the lowest (kJ/mol)
1,C2-C3-C4-C5 105°; C4-C5-N6-C7 168°; C5-N6-C8-C9 143°; N6-C8-C9-C10 -21°,0.0
2,C2-C3-C4-C5 104°; C4-C5-N6-C7 159°; C5-N6-C8-C9 166°; N6-C8-C9-C10 -60°,0.6
3,C2-C3-C4-C5 -104°; C4-C5-N6-C7 -172°; C5-N6-C8-C9 -130°; N6-C8-C9-C10 4°,0.7
4,C2-C3-C4-C5 94°; C4-C5-N6-C7 -2°; C5-N6-C8-C9 -83°; N6-C8-C9-C10 -101°,2.1
5,C2-C3-C4-C5 78°; C4-C5-N6-C7 1°; C5-N6-C8-C9 91°; N6-C8-C9-C10 143°,2.8